Calculated isomers (gas phase, 298.15 K, machine-learned potential, ±0.2 kcal/mol):

**C7H5N3O**

isomer: relative enthalpy (kcal/mol)
- N#Cc1cc(/C=N/O)ccn1: 0.0
- N#Cc1cc(/C=N\O)ccn1: 2.4

**C11H17N**

- C=CC[C@H]1CC[C@@H](C#N)[C@@H](C)C1: 0.0
- C=CC[C@H]1CC[C@H](C#N)[C@@H](C)C1: 0.1
- C=CC[C@H]1CC[C@H](C#N)[C@H](C)C1: 1.6